Computed forces (±0.009 eV/Å), one bond to hydrogen stretched or pressed. Atoms in the order of the SMILES, hydrogens last

| molecule | bond | relaxed length (Å) | length (Å) | force on H, away from its neighbour (eV/Å) | energy above the relaxed shape (eV) |
| --- | --- | --- | --- | --- | --- |
| O=CN(C[SiH3])CCl | C2–H8 | 1.10 | 1.31 | -3.66 | 0.50 |
| CN(C)[C@@H]1C[C@H]1Br | C1–H8 | 1.09 | 1.30 | -3.95 | 0.53 |
| CC(=O)Oc1ccc(C(N)=O)s1 | N10–H18 | 1.00 | 0.92 | 4.88 | 0.18 |